Heats of reaction, calculated (isolated molecules, 298.15 K, from a machine-learned potential, ±2 kJ/mol)

reaction,ΔH (kJ/mol),Gibbs energy of reaction (kJ/mol)
COCC(=S)C(=O)O + CN → CNC(=O)C(=S)COC + O,-39.2,-38.3
COCC(=S)C(=O)O → COCC=S + O=C=O,-30.3,-77.2
COCC(=S)CC#N + O → COCC(=S)CC(N)=O,-80.8,-30.1
COCC(=S)CC#N + C → CC(=S)CC#N + COC,17.5,10.0
COCC(=S)COC(F)(F)F + C → CCOC(F)(F)F + COCC=S,16.0,4.2
COCC(=S)COC(F)(F)F + ClCl → FC(F)(F)OCC(=S)COCCl + Cl,-132.2,-128.0
COCC(C)=S + C → CC=S + CCOC,24.1,16.0
COCC(C)=S + C → CC + COCC=S,36.6,32.8
COCCC(=S)C(F)(F)F + C → COCCC(C)=S + FC(F)F,-7.4,-15.7
COCCC(=S)C(F)(F)F + C → CC(=S)C(F)(F)F + CCOC,4.0,-7.2
COCCC(=S)Cl + C → CC(=S)Cl + CCOC,7.8,-1.7
COCCC(=S)Cl + ClCl → COC(Cl)CC(=S)Cl + Cl,-140.5,-137.3
COCCC(=S)Oc1ccccc1 + O[N+](=O)[O-] → COCCC(=S)Oc1cccc([N+](=O)[O-])c1 + O,-124.7,-117.1
COCCC(=S)Oc1ccccc1 + C → CCC(=S)Oc1ccccc1 + COC,23.2,14.0
COCCC(=S)[N+](=O)[O-] + ClCl → COC(Cl)CC(=S)[N+](=O)[O-] + Cl,-137.9,-134.2
COCCC(=S)[N+](=O)[O-] + 3 [H][H] → COCCC(N)=S + 2 O,-545.0,-528.5
COCCC(N)=S + ClCl → COCC(Cl)C(N)=S + Cl,-114.6,-113.1
COCCC(N)=S + C → CCC(N)=S + COC,33.7,24.4
COCCC([SiH3])=S + C → CCC([SiH3])=S + COC,28.0,18.0
COCCC([SiH3])=S + C → CC([SiH3])=S + CCOC,14.9,2.1
COc1ccc(C(=S)C[Si](C)(C)C)cc1 + C → COc1ccc(C)cc1 + C[Si](C)(C)CC=S,44.4,26.7
COc1ccc(C(=S)C[Si](C)(C)C)cc1 + ClCl → COc1ccc(C(=S)C[Si](C)(C)C)c(Cl)c1 + Cl,-109.4,-106.7
COc1ccc(CC=S)cc1 + ClCl → S=CCc1ccc(OCCl)cc1 + Cl,-125.7,-122.3
COc1ccc(CC=S)cc1 + C → C=S + CCc1ccc(OC)cc1,35.0,28.8